Effects of one substituent, computed (isolated molecules, 298.15 K, ±2 kJ/mol)

Bond dissociation enthalpy

substituent	molecule	product	bond dissociation enthalpy (kJ/mol)
chloro	CC#Cc1cccc(CCl)c1	CC#Cc1[c]c(CCl)ccc1 + [H]	477.9
carbamoyl	CC#Cc1cccc(CC(N)=O)c1	CC#Cc1[c]c(CC(N)=O)ccc1 + [H]	476.5
propynyl	CC#CCc1cccc(C#CC)c1	CC#CCc1[c]c(C#CC)ccc1 + [H]	476.6
H	CC#Cc1cccc(C)c1	CC#Cc1[c]c(C)ccc1 + [H]	475.4
isopropyl	CC#Cc1cccc(CC(C)C)c1	CC#Cc1[c]c(CC(C)C)ccc1 + [H]	475.0
4-pyridyl	CC#Cc1cccc(Cc2ccncc2)c1	CC#Cc1[c]c(Cc2ccncc2)ccc1 + [H]	475.9
4-chlorophenyl	CC#Cc1cccc(Cc2ccc(Cl)cc2)c1	CC#Cc1[c]c(Cc2ccc(Cl)cc2)ccc1 + [H]	475.8

Deprotonation enthalpy

substituent	molecule	product	deprotonation enthalpy (kJ/mol)
carboxy	NC(=O)N1CC(C(=O)O)CC1=O	NC(=O)N1C[C-](C(=O)O)CC1=O	1479.3
cyano	N#CC1CC(=O)N(C(N)=O)C1	N#C[C-]1CC(=O)N(C(N)=O)C1	1498.6
nitro	NC(=O)N1CC([N+](=O)[O-])CC1=O	NC(=O)N1C[C-]([N+](=O)[O-])CC1=O	1424.6
methoxycarbonyl	COC(=O)C1CC(=O)N(C(N)=O)C1	COC(=O)[C-]1CC(=O)N(C(N)=O)C1	1492.2
methylsulfonyl	CS(=O)(=O)C1CC(=O)N(C(N)=O)C1	CS(=O)(=O)[C-]1CC(=O)N(C(N)=O)C1	1481.5
acetyl	CC(=O)C1CC(=O)N(C(N)=O)C1	CC(=O)[C-]1CC(=O)N(C(N)=O)C1	1475.9
formyl	NC(=O)N1CC(C=O)CC1=O	NC(=O)N1C[C-](C=O)CC1=O	1461.8
carbamoyl	NC(=O)C1CC(=O)N(C(N)=O)C1	NC(=O)[C-]1CC(=O)N(C(N)=O)C1	1507.3

Proton affinity

substituent	molecule	product	proton affinity (kJ/mol)
dimethylamino	CN(C)c1ccnc(N(C)C)n1	CN(C)c1ccnc(N(C)C)[nH+]1	976.2
carboxy	CN(C)c1nccc(C(=O)O)n1	CN(C)c1nccc(C(=O)O)[nH+]1	939.0
isopropyl	CC(C)c1ccnc(N(C)C)n1	CC(C)c1ccnc(N(C)C)[nH+]1	966.5
cyano	CN(C)c1nccc(C#N)n1	CN(C)c1nccc(C#N)[nH+]1	899.0
ethyl	CCc1ccnc(N(C)C)n1	CCc1ccnc(N(C)C)[nH+]1	963.9
trifluoromethyl	CN(C)c1nccc(C(F)(F)F)n1	CN(C)c1nccc(C(F)(F)F)[nH+]1	909.7
fluoro	CN(C)c1nccc(F)n1	CN(C)c1nccc(F)[nH+]1	902.5
benzyl	CN(C)c1nccc(Cc2ccccc2)n1	CN(C)c1nccc(Cc2ccccc2)[nH+]1	982.2
ethynyl	C#Cc1ccnc(N(C)C)n1	C#Cc1ccnc(N(C)C)[nH+]1	949.5
acetoxy	CC(=O)Oc1ccnc(N(C)C)n1	CC(=O)Oc1ccnc(N(C)C)[nH+]1	955.6
formyl	CN(C)c1nccc(C=O)n1	CN(C)c1nccc(C=O)[nH+]1	939.6
acetamido	CC(=O)Nc1ccnc(N(C)C)n1	CC(=O)Nc1ccnc(N(C)C)[nH+]1	975.0